## Conformers of N#CC[C@@H]1C=C[C@H](c2ccc(Cl)cc2)C=C1 (computed, isolated molecules, atoms numbered as in the SMILES, hydrogens last, ±0.4 kJ/mol)

{"conformer": "1", "shape": "C2-C3-C4-C5 63°; C6-C7-C8-C9 -63°", "relative_energy_kj_per_mol": 0.00}
{"conformer": "2", "shape": "C2-C3-C4-C5 -175°; C6-C7-C8-C9 -65°", "relative_energy_kj_per_mol": 4.10}